Bond strengths of CC(F)CCN(C)C (computed, gas phase, 298.15 K, ±0.5 kcal/mol)

bond	radicals formed	bond dissociation enthalpy (kcal/mol)
C-F	C[CH]CCN(C)C + [F] (fluorine atom)	115.5
C-H	[CH2]C(F)CCN(C)C + [H] (hydrogen atom)	103.0
C-H	CC(F)[CH]CN(C)C + [H] (hydrogen atom)	100.2
C-H	C[C](F)CCN(C)C + [H] (hydrogen atom)	98.4
C-H	[CH2]N(C)CCC(C)F + [H] (hydrogen atom)	92.9
C-C	[CH3] (methyl radical) + CN(C)CC[CH]F	92.6
C-H	CC(F)C[CH]N(C)C + [H] (hydrogen atom)	92.4
C-C	C[CH]F + [CH2]CN(C)C	91.2
C-C	[CH2]C(C)F + [CH2]N(C)C	82.6
C-N	[CH2]CC(C)F + C[N]C	79.5
C-N	C[N]CCC(C)F + [CH3] (methyl radical)	77.4